Geometry of C[C@@H](N)[C@@]1(C#N)C[C@](C#N)(CCO)[C@H](B(O)O)N1, C10H17BN4O3 (computed, isolated molecules, Å, at the energy minimum)

Rotational constants (GHz): 0.491, 0.343, 0.293

35
C10H17BN4O3
N -0.46 0.58 1.33
H 1.79 3.27 -0.72
C -3.22 0.59 0.32
H 2.35 -1.08 -2.33
H 0.16 0.33 2.08
C -0.45 -1.84 1.24
C 0.68 0.42 -0.76
H 2.80 0.43 -0.34
N -0.05 -2.81 1.71
C -1.00 -0.61 0.64
H -3.15 0.71 -0.76
H -2.79 1.46 0.81
H -4.03 -1.80 -0.05
H -2.77 -2.69 0.45
O 1.74 2.10 2.24
B 1.39 2.30 0.94
C -2.54 -0.68 0.79
C -0.54 -0.50 -0.83
N -3.02 -1.82 0.01
H 1.71 -2.27 -1.18
H -0.53 2.07 -0.12
H -1.32 -0.03 -1.42
H 2.47 2.66 2.51
N 1.07 1.84 -2.93
H -2.73 -0.78 1.86
C 0.89 1.17 -2.01
H -0.34 -1.47 -1.28
H 1.88 -0.68 0.65
C 2.39 -1.42 -1.29
C 1.98 -0.29 -0.36
H 3.95 -2.57 -1.40
C 0.22 1.42 0.35
O 3.71 -1.78 -0.92
O 2.07 3.21 0.20
H -4.28 0.55 0.57